Calculated bond dissociation enthalpies of NC(=O)c1ccc2c(C(N)=O)c[nH]c2c1 (gas phase, 298.15 K, from a machine-learned potential, ±3 kJ/mol)

bond: radicals formed, bond dissociation enthalpy (kJ/mol)
C-N: [NH2] + NC(=O)c1c[nH]c2cc([C]=O)ccc12, 409
C-C: N[C]=O + NC(=O)c1c[nH]c2c[c]ccc12, 426
C-C: NC(=O)c1ccc2[c]c[nH]c2c1 + N[C]=O, 457
C-N: NC(=O)c1ccc2c([C]=O)c[nH]c2c1 + [NH2], 403
N-H: [NH]C(=O)c1ccc2c(C(N)=O)c[nH]c2c1 + [H], 461
C-H: NC(=O)c1[c]cc2c(C(N)=O)c[nH]c2c1 + [H], 464
C-H: NC(=O)c1c[c]c2c(C(N)=O)c[nH]c2c1 + [H], 466
N-H: [NH]C(=O)c1c[nH]c2cc(C(N)=O)ccc12 + [H], 454
C-H: NC(=O)c1ccc2c(C(N)=O)[c][nH]c2c1 + [H], 495
N-H: NC(=O)C1=C[N]c2cc(C(N)=O)ccc21 + [H], 395
C-H: NC(=O)c1[c]c2[nH]cc(C(N)=O)c2cc1 + [H], 471